Bond dissociation enthalpy by substituent, computed (gas phase, 298.15 K, ±0.6 kcal/mol)

substituent: molecule; product; bond dissociation enthalpy (kcal/mol)
vinyl: C=CCNS(=O)(=O)c1cccc(N(C)C)c1; C=CCNS(=O)(=O)c1c[c]cc(N(C)C)c1 + [H]; 112.6
amino: CN(C)c1cccc(S(=O)(=O)NCN)c1; CN(C)c1c[c]cc(S(=O)(=O)NCN)c1 + [H]; 112.6
methoxy: COCNS(=O)(=O)c1cccc(N(C)C)c1; COCNS(=O)(=O)c1c[c]cc(N(C)C)c1 + [H]; 112.6
mercapto: CN(C)c1cccc(S(=O)(=O)NCS)c1; CN(C)c1c[c]cc(S(=O)(=O)NCS)c1 + [H]; 112.7
bromo: CN(C)c1cccc(S(=O)(=O)NCBr)c1; CN(C)c1c[c]cc(S(=O)(=O)NCBr)c1 + [H]; 112.8

methylthio: CSc1ccc2nc(C(C)=O)[nH]c2c1; CSc1[c]cc2nc(C(C)=O)[nH]c2c1 + [H]; 112.1
acetamido: CC(=O)Nc1ccc2nc(C(C)=O)[nH]c2c1; CC(=O)Nc1[c]cc2nc(C(C)=O)[nH]c2c1 + [H]; 113.3
amino: CC(=O)c1nc2ccc(N)cc2[nH]1; CC(=O)c1nc2c[c]c(N)cc2[nH]1 + [H]; 113.6
chloro: CC(=O)c1nc2ccc(Cl)cc2[nH]1; CC(=O)c1nc2c[c]c(Cl)cc2[nH]1 + [H]; 114.9
fluoro: CC(=O)c1nc2ccc(F)cc2[nH]1; CC(=O)c1nc2c[c]c(F)cc2[nH]1 + [H]; 115.6

tert-butyl: CC(C)(C)c1cccc(C(=O)C[N+](=O)[O-])c1; CC(C)(C)c1[c]c(C(=O)C[N+](=O)[O-])ccc1 + [H]; 110.3
acetyl: CC(=O)c1cccc(C(=O)C[N+](=O)[O-])c1; CC(=O)c1[c]c(C(=O)C[N+](=O)[O-])ccc1 + [H]; 111.1
formyl: O=Cc1cccc(C(=O)C[N+](=O)[O-])c1; O=Cc1[c]c(C(=O)C[N+](=O)[O-])ccc1 + [H]; 113.2
trifluoromethyl: O=C(C[N+](=O)[O-])c1cccc(C(F)(F)F)c1; O=C(C[N+](=O)[O-])c1[c]c(C(F)(F)F)ccc1 + [H]; 113.2
chloro: O=C(C[N+](=O)[O-])c1cccc(Cl)c1; O=C(C[N+](=O)[O-])c1[c]c(Cl)ccc1 + [H]; 113.5